**Conformers, calculated (gas phase, atoms numbered as in the SMILES, hydrogens last, from a machine-learned potential, ±0.4 kJ/mol)**

CN/C(C)=C\c1nonc1NC:

conformer: shape | ΔE (kJ/mol)
- 1: C1-N2-C3-C4 -14°; C3-C5-C6-N7 4°; N9-C10-N11-C12 -12°; hydrogen bond N2-H···N7 1.98 Å | 0.0
- 2: C1-N2-C3-C4 -13°; C3-C5-C6-N7 4°; N9-C10-N11-C12 -116°; hydrogen bond N2-H···N7 1.97 Å | 10.2
- 3: C1-N2-C3-C4 -128°; C3-C5-C6-N7 -148°; N9-C10-N11-C12 11° | 20.1
- 4: C1-N2-C3-C4 -30°; C3-C5-C6-N7 -144°; N9-C10-N11-C12 -14° | 21.5
- 5: C1-N2-C3-C4 24°; C3-C5-C6-N7 -147°; N9-C10-N11-C12 -118° | 23.0

NC(=O)[C@H]1C(=O)NC(=O)[C@H]1F:

- 1: H12-N1-C2-O3 -3°; N1-C2-C4-C5 13°; hydrogen bond N1-H···O6 2.05 Å | 0.0
- 2: H12-N1-C2-O3 164°; N1-C2-C4-C5 -65° | 16.4